Distorted molecules: computed positions (Å) and forces (eV/Å, ±0.009); atoms in the order of the SMILES, hydrogens last

C=C(C)/C=C(\CC(=O)O)C1CC1

Energy above the relaxed shape: 0.514 eV

{"atoms": ["C", "C", "C", "C", "C", "C", "C", "O", "O", "C", "C", "C", "H", "H", "H", "H", "H", "H", "H", "H", "H", "H", "H", "H", "H", "H"],
 "positions": [[1.403, -0.661, -2.252], [0.112, -0.813, -1.935], [-0.948, -1.017, -2.981], [-0.359, -0.856, -0.54], [-0.07, 0.008, 0.443], [0.782, 1.228, 0.25], [2.157, 1.093, 0.849], [2.636, 0.095, 1.319], [2.937, 2.241, 0.83], [-0.6, -0.163, 1.823], [-1.774, 0.67, 2.272], [-1.919, -0.819, 2.093], [2.162, -0.582, -1.488], [1.724, -0.655, -3.285], [-1.464, -1.965, -2.816], [-0.521, -1.027, -3.982], [-1.701, -0.23, -2.928], [-1.036, -1.671, -0.305], [0.916, 1.461, -0.807], [0.31, 2.094, 0.717], [3.702, 2.089, 1.169], [0.168, -0.319, 2.57], [-2.242, 1.297, 1.528], [-1.767, 1.07, 3.275], [-2.499, -1.156, 1.249], [-2.003, -1.43, 2.978]],
 "forces": [[0.007, -0.008, -0.043], [-0.028, -0.006, 0.002], [0.014, -0.013, -0.006], [0.024, 0.029, -0.02], [0.062, -0.044, 0.059], [0.283, 0.369, -0.012], [1.713, 0.334, 0.553], [-0.448, -0.227, -0.102], [-9.14, 1.444, -3.946], [-0.032, -0.007, 0.008], [0.003, -0.024, 0.0], [0.023, 0.04, 0.014], [0.021, 0.0, 0.02], [-0.007, 0.009, 0.019], [-0.001, 0.01, -0.003], [-0.001, 0.004, 0.014], [0.0, 0.002, -0.001], [-0.012, 0.001, 0.007], [0.002, 0.02, -0.011], [-0.007, 0.027, 0.001], [7.522, -1.961, 3.464], [0.014, 0.004, -0.002], [-0.007, 0.01, -0.005], [0.001, 0.0, -0.003], [-0.007, -0.007, -0.006], [0.0, -0.005, -0.002]]}

Bond to hydrogen, length, relaxed length, force on H away from its neighbour:
C1–H13 1.080 1.080 0.029
C1–H14 1.082 1.082 -0.020
C3–H15 1.092 1.092 -0.009
C3–H16 1.088 1.088 -0.013
C3–H17 1.090 1.090 0.001
C4–H18 1.085 1.085 0.008
C6–H19 1.091 1.091 0.015
C6–H20 1.091 1.091 0.025
O9–H21 0.850 0.967 8.498
C10–H22 1.083 1.083 0.008
C11–H23 1.080 1.080 0.012
C11–H24 1.080 1.080 -0.003
C12–H25 1.078 1.078 0.011
C12–H26 1.079 1.079 0.001

CC(C)(C)C(=O)/C=C\[C@H](O)CC(=O)O

Energy above the relaxed shape: 8.222 eV

{"atoms": ["C", "C", "C", "C", "C", "O", "C", "C", "C", "O", "C", "C", "O", "O", "H", "H", "H", "H", "H", "H", "H", "H", "H", "H", "H", "H", "H", "H", "H", "H"],
 "positions": [[2.778, -1.661, -0.289], [1.286, -1.954, 0.558], [1.547, -1.704, 2.143], [0.635, -3.186, 0.279], [0.596, -0.535, 0.258], [0.203, 0.199, 1.038], [0.001, -0.513, -1.195], [-1.095, 0.314, -1.499], [-1.711, 1.226, -0.763], [-2.978, 1.477, -1.548], [-1.07, 2.521, -0.595], [-2.013, 3.562, 0.004], [-3.165, 3.271, 0.466], [-1.504, 4.646, 0.362], [3.351, -2.707, 0.213], [2.59, -1.632, -1.168], [3.176, -0.9, 0.138], [2.211, -2.616, 2.361], [0.558, -1.818, 2.657], [2.083, -0.95, 2.385], [1.363, -3.915, 0.558], [-0.358, -3.187, 0.746], [0.413, -3.086, -0.957], [0.584, -1.144, -1.981], [-1.045, 0.324, -2.708], [-1.879, 0.69, 0.133], [-3.612, 1.841, -1.176], [-0.047, 2.563, -0.055], [-0.881, 3.149, -1.555], [-1.961, 5.175, 0.95]],
 "forces": [[-1.668, -9.408, 12.219], [3.95, 7.856, 2.319], [-2.742, -8.705, -2.858], [-2.138, 0.52, -4.435], [-1.063, -7.601, -6.711], [-1.198, 4.792, 4.782], [0.281, 1.259, 0.272], [8.155, -6.604, -8.104], [-5.899, 3.523, 1.169], [10.196, -6.124, -5.565], [2.059, 4.737, -0.7], [-5.065, -5.09, 3.835], [2.54, 0.471, -2.028], [5.059, 2.426, -1.93], [-1.069, 2.983, -2.25], [-1.684, -0.016, -10.924], [2.666, 5.006, 2.416], [-1.012, 0.973, 0.409], [1.138, 0.324, -0.233], [3.028, 5.48, 1.367], [-0.239, -1.294, -0.089], [0.427, -0.67, 0.081], [0.584, -1.188, 3.182], [-1.558, 1.356, 1.252], [-1.339, 0.304, 2.755], [-0.863, 0.384, 1.687], [-8.594, 5.419, 6.456], [-1.897, -0.317, -0.601], [0.115, -1.937, 0.629], [-2.166, 1.143, 1.599]]}

Bond to hydrogen, length, relaxed length, force on H away from its neighbour:
C1–H15 1.294 1.090 -3.758
C1–H16 0.899 1.088 11.028
C1–H17 0.959 1.090 6.154
C3–H18 1.149 1.090 -1.280
C3–H19 1.120 1.089 -1.144
C3–H20 0.956 1.088 6.364
C4–H21 1.067 1.090 0.698
C4–H22 1.097 1.091 -0.351
C4–H23 1.260 1.089 -3.319
C7–H24 1.164 1.081 -2.360
C8–H25 1.210 1.085 -2.805
C9–H26 1.058 1.091 1.372
O10–H27 0.820 0.963 11.975
C11–H28 1.158 1.089 -1.968
C11–H29 1.163 1.092 -1.547
O14–H30 0.913 0.965 2.775

C/N=C(\Cc1ccccc1)OC

Energy above the relaxed shape: 4.816 eV

{"atoms": ["C", "N", "C", "C", "C", "C", "C", "C", "C", "C", "O", "C", "H", "H", "H", "H", "H", "H", "H", "H", "H", "H", "H", "H", "H"],
 "positions": [[-0.858, 2.352, -0.139], [0.317, 2.057, -0.838], [0.406, 0.792, -1.319], [-0.448, -0.311, -1.283], [-0.714, -0.899, -0.075], [0.491, -1.583, 0.721], [0.493, -2.339, 1.852], [-0.672, -2.122, 2.611], [-1.786, -1.473, 2.171], [-1.897, -0.907, 0.712], [1.655, 0.468, -1.939], [2.771, 1.323, -1.856], [-0.993, 3.544, -0.13], [-1.715, 2.033, -0.708], [-0.878, 2.151, 0.839], [-0.375, -0.979, -2.186], [-1.491, 0.072, -1.542], [1.482, -1.59, 0.003], [1.311, -2.886, 2.18], [-0.79, -2.694, 3.657], [-2.633, -1.598, 2.664], [-2.709, -0.282, 0.404], [3.437, 0.849, -2.278], [2.484, 2.241, -2.324], [2.923, 1.68, -0.755]],
 "forces": [[-1.472, 4.993, -3.425], [1.676, -4.936, -1.748], [5.682, 6.584, 0.373], [-4.724, -0.157, -5.535], [1.152, -4.484, 9.424], [1.367, 0.687, -5.811], [-2.102, 2.637, -0.722], [-0.954, -2.475, 3.143], [2.683, 1.098, -6.026], [3.251, -0.571, 2.178], [-2.71, -1.097, 0.855], [-7.544, 5.757, 6.26], [0.368, -2.283, -0.15], [-0.775, -0.498, 0.301], [-0.027, -1.547, 3.662], [0.877, 0.253, 1.084], [0.864, 0.248, -0.004], [-2.378, -0.022, 1.927], [1.287, -0.749, 0.529], [0.358, 1.449, -2.349], [-3.617, 0.04, 2.334], [-0.777, -0.181, -0.049], [7.01, -4.325, -3.816], [0.303, 0.661, -0.687], [0.2, -1.087, -1.752]]}

Bond to hydrogen, length, relaxed length, force on H away from its neighbour:
C1–H13 1.200 1.088 -2.311
C1–H14 1.077 1.093 0.605
C1–H15 0.999 1.091 3.898
C4–H16 1.126 1.089 -0.963
C4–H17 1.141 1.089 -0.706
C6–H18 1.224 1.082 -3.056
C7–H19 1.037 1.081 1.577
C8–H20 1.198 1.080 -2.778
C9–H21 0.988 1.081 4.261
C10–H22 1.070 1.083 0.498
C12–H23 0.920 1.085 9.054
C12–H24 1.070 1.087 0.787
C12–H25 1.167 1.088 -1.959

C=C(C)C(C)=[N+]=[N-]

Energy above the relaxed shape: 0.183 eV

{"atoms": ["C", "C", "C", "C", "C", "N", "N", "H", "H", "H", "H", "H", "H", "H", "H"],
 "positions": [[-0.993, 0.321, 1.437], [0.063, 0.342, 0.543], [1.317, 1.156, 0.857], [0.002, -0.379, -0.668], [-1.149, -1.216, -1.138], [1.076, -0.346, -1.455], [1.95, -0.323, -2.19], [-0.89, 0.866, 2.369], [-1.91, -0.243, 1.218], [1.466, 1.904, 0.059], [2.204, 0.461, 0.886], [1.227, 1.63, 1.804], [-0.959, -1.71, -2.08], [-1.337, -2.027, -0.413], [-2.015, -0.626, -1.224]],
 "forces": [[1.013, -0.167, -1.161], [-0.998, 0.799, 2.333], [0.28, -1.418, -1.284], [1.119, -0.462, -1.668], [0.955, -1.119, 0.777], [-0.878, -0.023, 0.247], [-0.038, -0.016, 0.213], [-0.23, -0.119, -0.163], [0.504, 0.344, 0.264], [0.136, -0.255, 0.422], [-0.741, 0.823, -0.098], [-0.094, 0.43, 0.675], [0.205, 0.114, -0.296], [-0.053, 0.36, -0.148], [-1.179, 0.708, -0.112]]}

Bond to hydrogen, length, relaxed length, force on H away from its neighbour:
C1–H8 1.085 1.080 -0.222
C1–H9 1.099 1.080 -0.650
C3–H10 1.104 1.090 -0.460
C3–H11 1.127 1.092 -1.093
C3–H12 1.063 1.086 0.801
C5–H13 1.081 1.087 0.242
C5–H14 1.104 1.091 -0.353
C5–H15 1.051 1.091 1.378

CCC(=O)/C=C\C(C)=O

Energy above the relaxed shape: 4.162 eV

{"atoms": ["C", "C", "C", "O", "C", "C", "C", "C", "O", "H", "H", "H", "H", "H", "H", "H", "H", "H", "H"],
 "positions": [[-1.627, -2.007, -1.368], [-1.584, -1.069, -0.505], [-1.129, 0.335, -0.995], [-1.014, 0.624, -2.188], [-0.775, 1.405, 0.029], [0.434, 1.484, 0.753], [1.407, 0.655, 0.547], [2.668, 0.758, 1.482], [1.434, -0.348, -0.154], [-1.868, -3.019, -0.967], [-2.035, -1.778, -2.267], [-0.359, -2.169, -1.733], [-1.032, -1.277, 0.565], [-2.574, -0.907, -0.044], [-1.392, 2.164, 0.172], [0.538, 2.382, 1.482], [3.444, -0.032, 1.402], [3.209, 1.541, 1.206], [2.381, 1.009, 2.435]],
 "forces": [[6.094, -10.378, -6.101], [0.334, 9.442, 11.026], [0.795, -0.153, -0.916], [-0.453, -0.505, 1.729], [4.601, -3.186, 0.698], [-8.461, 6.512, 0.159], [8.688, -6.597, 1.417], [-1.254, -2.494, -1.655], [-1.178, -0.003, -1.305], [-0.229, 0.862, -0.568], [-1.699, 0.411, -2.543], [-3.369, 0.128, 0.726], [-0.631, 0.354, -2.731], [-0.268, 0.509, -0.187], [-3.077, 3.115, 0.49], [-0.068, -1.742, -1.444], [-1.333, -0.199, 0.149], [2.183, 3.934, -1.483], [-0.676, -0.011, 2.536]]}

Bond to hydrogen, length, relaxed length, force on H away from its neighbour:
C1–H10 1.115 1.088 -0.937
C1–H11 1.013 1.088 3.033
C1–H12 1.329 1.089 -3.428
C2–H13 1.222 1.090 -2.737
C2–H14 1.104 1.096 0.237
C5–H15 0.989 1.084 4.383
C6–H16 1.161 1.082 -2.260
C8–H17 1.110 1.084 -0.801
C8–H18 0.991 1.092 4.713
C8–H19 1.026 1.090 2.541

C[Si](C)(C)O/C=C\CF

Energy above the relaxed shape: 1.085 eV

{"atoms": ["C", "Si", "C", "C", "O", "C", "C", "C", "F", "H", "H", "H", "H", "H", "H", "H", "H", "H", "H", "H", "H", "H"],
 "positions": [[-2.123, -1.255, -0.086], [-0.246, -1.144, -0.319], [0.517, -1.954, 1.112], [0.302, -1.718, -1.813], [0.242, 0.497, -0.184], [-0.091, 1.287, 0.911], [0.314, 2.605, 0.948], [1.166, 3.215, -0.167], [2.389, 3.654, 0.317], [-2.629, -0.641, -0.853], [-2.501, -2.244, -0.175], [-2.389, -0.882, 0.883], [1.683, -1.961, 1.046], [0.295, -3.059, 1.093], [0.292, -1.66, 2.089], [1.411, -1.603, -2.019], [-0.151, -1.055, -2.65], [0.01, -2.675, -2.044], [-0.646, 0.888, 1.705], [0.048, 3.141, 1.815], [1.335, 2.53, -0.918], [0.686, 4.142, -0.484]],
 "forces": [[0.795, 1.074, -1.168], [-1.8, 2.854, 4.188], [2.951, -2.755, -0.806], [2.509, 2.33, -5.197], [-0.935, -0.408, 0.742], [1.958, 2.306, -2.235], [0.373, -2.709, -1.48], [-1.455, 1.66, 2.761], [0.487, -0.216, 0.296], [0.119, -0.187, 0.369], [-0.222, -0.956, -0.066], [-0.197, 0.271, 0.556], [-1.899, 0.272, -0.005], [-0.002, 0.854, -0.068], [-0.574, 0.827, 1.393], [-1.168, -0.292, 0.532], [0.492, -0.962, 1.261], [-0.59, -2.371, -0.455], [-0.766, -0.82, 0.83], [-0.151, 0.799, 0.707], [0.233, -1.298, -1.648], [-0.158, -0.27, -0.505]]}

Bond to hydrogen, length, relaxed length, force on H away from its neighbour:
C1–H10 1.105 1.090 -0.414
C1–H11 1.063 1.091 0.974
C1–H12 1.072 1.091 0.646
C3–H13 1.168 1.091 -1.897
C3–H14 1.127 1.091 -0.836
C3–H15 1.045 1.090 1.659
C4–H16 1.134 1.090 -1.269
C4–H17 1.160 1.090 -1.652
C4–H18 1.027 1.091 2.480
C6–H19 1.048 1.086 1.347
C7–H20 1.053 1.081 1.027
C8–H21 1.030 1.087 2.102
C8–H22 1.091 1.089 -0.013